Computed geometry and vibrations (isolated molecules, Å, at the energy minimum):

**C[C@@H]1CCNCN1C(=O)N[C@@]12SC[C@@H](CO)C[C@H]1CCCC[C@@H]2Cl, C17H30ClN3O2S**

54
C[C@@H]1CCNCN1C(=O)N[C@@]12SC[C@@H](CO)C[C@H]1CCCC[C@@H]2Cl
C -0.0419 0.8688 -3.1489
C -1.1821 1.5637 -2.4073
C -1.8125 2.6761 -3.2419
C -0.8367 3.8292 -3.4923
N -0.0018 4.1191 -2.3199
C -0.5604 3.6051 -1.0975
N -0.7498 2.1486 -1.1363
C -0.4507 1.4319 -0.0106
O -0.0318 1.9663 1.0108
N -0.6283 0.0649 -0.1215
C -0.6781 -0.8450 1.0306
S -1.4413 -2.3867 0.3816
C -0.1400 -2.9032 -0.7639
C 1.2327 -3.0242 -0.1260
C 2.2342 -3.4997 -1.1702
O 3.5330 -3.7114 -0.6415
C 1.6610 -1.7044 0.4996
C 0.7174 -1.2198 1.6000
C 1.4336 -0.1773 2.4666
C 0.6845 0.2848 3.7229
C -0.2504 -0.7791 4.2968
C -1.5400 -1.0334 3.4732
C -1.5887 -0.2948 2.1426
Cl -3.2961 -0.2100 1.5650
H 0.4210 0.1077 -2.5232
H -0.4173 0.3931 -4.0558
H 0.7304 1.5832 -3.4308
H -1.9720 0.8323 -2.2095
H -2.1603 2.2626 -4.1888
H -2.6922 3.0449 -2.7134
H -1.4013 4.7217 -3.7679
H -0.1819 3.5999 -4.3324
H 0.9263 3.7417 -2.4447
H -1.5184 4.0981 -0.9210
H 0.0907 3.8197 -0.2580
H -1.2756 -0.2204 -0.8376
H -0.4859 -3.8642 -1.1482
H -0.1010 -2.2071 -1.6052
H 1.1733 -3.7822 0.6649
H 1.8623 -4.4079 -1.6562
H 2.3522 -2.7365 -1.9406
H 3.4849 -4.4361 -0.0151
H 2.6581 -1.8254 0.9228
H 1.7386 -0.9400 -0.2798
H 0.5168 -2.0792 2.2459
H 2.3566 -0.6703 2.7846
H 1.7181 0.6846 1.8663
H 0.1353 1.2020 3.5146
H 1.4213 0.5451 4.4844
H 0.3043 -1.7128 4.4087
H -0.5428 -0.4819 5.3039
H -2.3994 -0.6872 4.0444
H -1.6919 -2.0995 3.2991
H -1.3161 0.7447 2.2768

Vibrational wavenumbers, cm⁻¹: 14, 31, 46, 69, 78, 88, 104, 113, 128, 130, 147, 158, 180, 189, 197, 211, 224, 242, 249, 267, 273, 289, 292, 332, 336, 352, 359, 372, 381, 403, 429, 435, 453, 478, 500, 518, 529, 536, 545, 602, 612, 689, 718, 757, 768, 774, 778, 801, 820, 832, 844, 852, 870, 877, 886, 907, 940, 958, 963, 981, 990, 998, 1019, 1028, 1043, 1055, 1056, 1077, 1098, 1103, 1110, 1116, 1134, 1140, 1148, 1158, 1163, 1175, 1180, 1186, 1199, 1222, 1228, 1246, 1262, 1264, 1266, 1292, 1294, 1297, 1303, 1312, 1316, 1348, 1353, 1354, 1366, 1369, 1370, 1381, 1384, 1391, 1394, 1398, 1401, 1405, 1409, 1411, 1414, 1418, 1422, 1465, 1478, 1490, 1492, 1493, 1497, 1502, 1509, 1512, 1516, 1523, 1524, 1526, 1532, 1712, 2996, 3004, 3006, 3020, 3027, 3030, 3035, 3037, 3039, 3039, 3042, 3050, 3057, 3057, 3077, 3080, 3083, 3088, 3093, 3096, 3104, 3107, 3114, 3117, 3127, 3161, 3166, 3551, 3600, 3840
Zero-point energy: 1244.0 kJ/mol
Entropy at 298.15 K (vibrations below 60 cm^-1 counted as 60): 682.1 J/(mol K)
Rotational constants (GHz): 0.250, 0.162, 0.130

**C[C@@H]1CCNCN1C(=O)N[C@]12SC[C@@H](CO)C[C@@H]1CCCC[C@H]2Cl, C17H30ClN3O2S**

54
C[C@@H]1CCNCN1C(=O)N[C@]12SC[C@@H](CO)C[C@@H]1CCCC[C@H]2Cl
C -0.3195 -1.7087 -2.9311
C -1.0922 -2.0174 -1.6574
C -1.8936 -3.3195 -1.7739
C -2.9275 -3.3991 -0.6623
N -3.9397 -2.3499 -0.8550
C -3.4133 -1.2128 -1.5872
N -2.0136 -0.9313 -1.2958
C -1.7527 -0.0191 -0.2985
O -2.6345 0.6077 0.2659
N -0.4138 0.1211 0.0127
C 0.1408 1.2299 0.7676
S -0.1986 2.8404 -0.0849
C 0.6426 2.4633 -1.6364
C 2.1244 2.1526 -1.4569
C 2.9539 3.3834 -1.0847
O 2.8281 3.8277 0.2516
C 2.3526 0.9678 -0.5138
C 1.6635 1.0048 0.8624
C 2.0499 -0.2635 1.6423
C 1.9834 -0.1085 3.1611
C 0.6044 -0.3052 3.8008
C -0.6133 0.0456 2.9451
C -0.5732 1.3369 2.1363
Cl 0.1231 2.6784 3.1101
H 0.3411 -2.5361 -3.1917
H -1.0129 -1.5479 -3.7566
H 0.2855 -0.8068 -2.8265
H -0.3969 -2.1538 -0.8250
H -1.2070 -4.1635 -1.7165
H -2.3897 -3.3758 -2.7450
H -3.4116 -4.3751 -0.6568
H -2.4068 -3.2853 0.2969
H -4.2733 -2.0312 0.0435
H -3.9948 -0.3291 -1.3531
H -3.4843 -1.4059 -2.6569
H 0.2263 -0.2569 -0.6623
H 0.5069 3.3461 -2.2621
H 0.1233 1.6363 -2.1268
H 2.4982 1.8532 -2.4437
H 2.7124 4.1909 -1.7869
H 4.0095 3.1432 -1.2145
H 1.8862 3.9248 0.4397
H 3.4248 0.8812 -0.3246
H 2.0829 0.0412 -1.0381
H 2.0627 1.8616 1.4011
H 1.4526 -1.1183 1.3105
H 3.0833 -0.4924 1.3726
H 2.3621 0.8832 3.4112
H 2.6719 -0.8216 3.6170
H 0.5681 0.2738 4.7235
H 0.4883 -1.3512 4.0918
H -0.8155 -0.7573 2.2352
H -1.4837 0.1010 3.5996
H -1.5906 1.6466 1.9268

Vibrational wavenumbers, cm⁻¹: 22, 30, 51, 54, 79, 87, 101, 108, 128, 141, 143, 164, 184, 187, 208, 228, 238, 241, 264, 282, 287, 310, 319, 327, 366, 374, 404, 416, 422, 434, 437, 457, 481, 485, 506, 523, 550, 559, 591, 625, 668, 688, 714, 739, 772, 774, 789, 798, 813, 822, 831, 862, 879, 883, 891, 917, 942, 953, 957, 966, 980, 991, 998, 1006, 1024, 1035, 1040, 1080, 1084, 1100, 1112, 1123, 1139, 1144, 1152, 1160, 1164, 1169, 1188, 1192, 1208, 1211, 1214, 1243, 1253, 1254, 1272, 1289, 1295, 1302, 1308, 1315, 1327, 1346, 1346, 1365, 1370, 1372, 1378, 1387, 1391, 1393, 1398, 1402, 1403, 1407, 1411, 1413, 1416, 1425, 1450, 1472, 1479, 1488, 1490, 1492, 1495, 1497, 1498, 1504, 1510, 1514, 1516, 1528, 1548, 1735, 2976, 2979, 2984, 2999, 3019, 3028, 3030, 3031, 3034, 3042, 3048, 3056, 3056, 3064, 3067, 3075, 3077, 3077, 3088, 3090, 3101, 3102, 3104, 3113, 3117, 3152, 3171, 3548, 3639, 3717
Zero-point energy: 1245.7 kJ/mol
Entropy at 298.15 K (vibrations below 60 cm^-1 counted as 60): 673.0 J/(mol K)
Rotational constants (GHz): 0.309, 0.159, 0.136

**C[C@@H]1CCO[C@@H](C(F)(F)F)[C@@H]1[C@H](O)C(N)=O, C9H14F3NO3**

30
C[C@@H]1CCO[C@@H](C(F)(F)F)[C@@H]1[C@H](O)C(N)=O
C 1.4856 0.6017 -1.2671
C 0.2237 -0.2596 -1.2203
C -0.8313 0.2369 -2.2125
C -1.4842 1.5135 -1.7252
O -2.0587 1.3261 -0.4372
C -1.0945 0.9698 0.5235
C -1.8490 0.9603 1.8451
F -2.6618 -0.0864 1.9657
F -0.9810 0.9074 2.8842
F -2.5690 2.0618 2.0119
C -0.4387 -0.3702 0.1684
C 0.4802 -0.9166 1.2692
O 1.4697 0.0106 1.7038
C 1.1495 -2.2031 0.7958
N 2.4873 -2.2482 0.9587
O 0.4866 -3.1033 0.3150
H 1.8499 0.6507 -2.2937
H 1.3121 1.6232 -0.9301
H 2.2751 0.1877 -0.6464
H 0.5006 -1.2739 -1.5125
H -1.6058 -0.5224 -2.3336
H -0.3763 0.4081 -3.1901
H -2.3066 1.8147 -2.3690
H -0.7631 2.3372 -1.6818
H -0.3380 1.7590 0.6161
H -1.2493 -1.0956 0.0728
H -0.1356 -1.2212 2.1177
H 1.0963 0.5174 2.4268
H 2.9560 -1.4900 1.4180
H 2.9703 -3.0958 0.7266

Vibrational wavenumbers, cm⁻¹: 49, 60, 76, 92, 130, 145, 168, 194, 230, 238, 254, 268, 310, 318, 324, 348, 364, 407, 435, 468, 494, 523, 536, 560, 574, 613, 625, 674, 717, 771, 814, 866, 879, 913, 917, 988, 997, 1015, 1035, 1058, 1096, 1107, 1134, 1152, 1156, 1168, 1186, 1222, 1250, 1258, 1271, 1293, 1319, 1327, 1346, 1359, 1378, 1382, 1389, 1400, 1420, 1430, 1439, 1446, 1482, 1503, 1509, 1518, 1604, 1767, 3008, 3010, 3039, 3045, 3059, 3061, 3072, 3090, 3110, 3121, 3145, 3604, 3747, 3858
Zero-point energy: 632.4 kJ/mol
Entropy at 298.15 K (vibrations below 60 cm^-1 counted as 60): 518.6 J/(mol K)
Rotational constants (GHz): 0.702, 0.454, 0.344

**C[C@@H]1CCO[C@@H](C(F)(F)F)[C@H]1[C@@H](O)C(N)=O, C9H14F3NO3**

30
C[C@@H]1CCO[C@@H](C(F)(F)F)[C@H]1[C@@H](O)C(N)=O
C 0.3233 -1.2180 2.2076
C 0.7120 -0.3802 0.9915
C 0.8410 1.1076 1.3466
C -0.5122 1.7850 1.4587
O -1.2898 1.5658 0.2788
C -1.5538 0.1856 0.1230
C -2.6473 0.0857 -0.9272
F -2.3596 0.7723 -2.0366
F -2.8464 -1.1888 -1.2765
F -3.8014 0.5606 -0.4579
C -0.2788 -0.6047 -0.1729
C 0.3140 -0.2922 -1.5524
O 0.6762 1.0654 -1.7433
C 1.5366 -1.1732 -1.7805
N 2.6436 -0.5211 -2.1869
O 1.4764 -2.3763 -1.6004
H 0.2718 -2.2739 1.9450
H 1.0639 -1.1011 2.9983
H -0.6429 -0.9289 2.6225
H 1.6896 -0.7335 0.6588
H 1.4235 1.6185 0.5820
H 1.3713 1.2144 2.2954
H -1.0783 1.4152 2.3197
H -0.4133 2.8633 1.5524
H -2.0094 -0.2063 1.0395
H -0.5307 -1.6658 -0.2027
H -0.4035 -0.5984 -2.3194
H -0.0433 1.6097 -1.4061
H 2.6073 0.4690 -2.3421
H 3.4605 -1.0558 -2.4150

Vibrational wavenumbers, cm⁻¹: 48, 59, 77, 93, 112, 147, 174, 181, 218, 231, 246, 290, 314, 325, 335, 349, 401, 415, 433, 491, 509, 524, 535, 558, 577, 602, 662, 721, 723, 778, 799, 870, 881, 907, 943, 971, 991, 1018, 1026, 1032, 1100, 1106, 1121, 1142, 1168, 1177, 1198, 1222, 1234, 1284, 1289, 1308, 1315, 1318, 1355, 1364, 1368, 1383, 1390, 1400, 1418, 1422, 1442, 1472, 1487, 1507, 1511, 1518, 1609, 1764, 3015, 3019, 3037, 3037, 3048, 3058, 3081, 3108, 3109, 3119, 3125, 3604, 3747, 3772
Zero-point energy: 633.0 kJ/mol
Entropy at 298.15 K (vibrations below 60 cm^-1 counted as 60): 517.8 J/(mol K)
Rotational constants (GHz): 0.689, 0.452, 0.372

**C[C@@H]1CCO[C@H](C(F)(F)F)[C@@H]1[C@@H](O)C(N)=O, C9H14F3NO3**

30
C[C@@H]1CCO[C@H](C(F)(F)F)[C@@H]1[C@@H](O)C(N)=O
C -2.7721 -0.0067 0.2394
C -1.4440 -0.6696 0.5723
C -0.9833 -0.3242 1.9885
C 0.3438 -0.9883 2.3074
O 1.3249 -0.7054 1.3053
C 0.8886 -1.1622 0.0384
C 2.1166 -1.1785 -0.8536
F 2.6939 0.0220 -0.9563
F 3.0344 -2.0180 -0.3694
F 1.7965 -1.5900 -2.0783
C -0.3281 -0.3703 -0.4531
C -0.0950 1.1314 -0.6809
O 0.6357 1.8018 0.3334
C 0.4603 1.4168 -2.0821
N 1.3182 2.4544 -2.1390
O 0.0587 0.8010 -3.0529
H -3.5613 -0.4148 0.8702
H -2.7399 1.0681 0.4163
H -3.0478 -0.1731 -0.8020
H -1.5971 -1.7545 0.5303
H -0.8839 0.7578 2.0855
H -1.7283 -0.6557 2.7150
H 0.7663 -0.6284 3.2418
H 0.2247 -2.0753 2.3725
H 0.5913 -2.2161 0.1127
H -0.6309 -0.7687 -1.4235
H -1.0787 1.6055 -0.7098
H 1.1987 1.1528 0.7725
H 1.6888 2.8206 -1.2817
H 1.7490 2.6677 -3.0190

Vibrational wavenumbers, cm⁻¹: 46, 70, 86, 104, 120, 158, 170, 195, 218, 242, 259, 296, 327, 335, 344, 356, 397, 425, 442, 488, 506, 524, 540, 558, 575, 608, 625, 704, 721, 790, 827, 878, 894, 910, 925, 972, 981, 1012, 1018, 1068, 1090, 1107, 1128, 1137, 1171, 1190, 1215, 1227, 1233, 1274, 1297, 1305, 1319, 1334, 1345, 1352, 1370, 1397, 1405, 1410, 1414, 1420, 1448, 1459, 1487, 1502, 1512, 1517, 1602, 1765, 2994, 3004, 3009, 3035, 3045, 3056, 3075, 3096, 3112, 3115, 3126, 3603, 3730, 3744
Zero-point energy: 633.4 kJ/mol
Entropy at 298.15 K (vibrations below 60 cm^-1 counted as 60): 510.8 J/(mol K)
Rotational constants (GHz): 0.637, 0.547, 0.392

**C[C@@H]1CCO[C@@H](C)C1, C7H14O**

22
C[C@@H]1CCO[C@@H](C)C1
C 1.8178 1.0895 0.5530
C 0.4623 1.2770 -0.1226
C -0.6796 1.3783 0.8917
C -1.0162 0.0204 1.4830
O -1.3381 -0.9189 0.4728
C -0.2421 -1.1441 -0.4056
C -0.6728 -2.2170 -1.3774
C 0.1471 0.1489 -1.1085
H 2.0358 1.9276 1.2153
H 2.6126 1.0333 -0.1912
H 1.8607 0.1784 1.1484
H 0.5046 2.2139 -0.6831
H -0.4175 2.0720 1.6938
H -1.5724 1.7658 0.3970
H -0.1799 -0.3597 2.0827
H -1.8898 0.0814 2.1290
H 0.6066 -1.5089 0.1898
H -1.5457 -1.8784 -1.9343
H 0.1281 -2.4359 -2.0826
H -0.9342 -3.1303 -0.8468
H -0.6924 0.4424 -1.7445
H 1.0049 -0.0358 -1.7599

Vibrational wavenumbers, cm⁻¹: 142, 168, 212, 228, 273, 322, 355, 385, 458, 489, 513, 650, 780, 835, 868, 880, 946, 964, 992, 1014, 1031, 1055, 1121, 1125, 1152, 1187, 1196, 1223, 1286, 1292, 1323, 1362, 1377, 1379, 1385, 1406, 1417, 1421, 1426, 1474, 1483, 1491, 1504, 1508, 1510, 1518, 2970, 2991, 3022, 3030, 3035, 3042, 3044, 3073, 3082, 3104, 3107, 3116, 3124, 3132
Zero-point energy: 532.3 kJ/mol
Entropy at 298.15 K (vibrations below 60 cm^-1 counted as 60): 363.4 J/(mol K)
Rotational constants (GHz): 3.053, 1.758, 1.348